Bond dissociation enthalpies (calculated, gas phase, 298.15 K, from a machine-learned potential, ±0.5 kcal/mol):

**C1=CC(Oc2ccccc2)C=CC1**

bond: radicals formed; bond dissociation enthalpy (kcal/mol)
C-O: [CH]1C=CCC=C1 + [O]c1ccccc1; 42.4
C-H: C1=C[C](Oc2ccccc2)C=CC1 + [H]; 74.0
C-H: [CH]1C=CC(Oc2ccccc2)C=C1 + [H]; 76.4
C-O: [O]C1C=CCC=C1 + [c]1ccccc1; 101.3
C-H: [C]1=CC(Oc2ccccc2)C=CC1 + [H]; 109.7
C-H: [C]1=CCC=CC1Oc1ccccc1 + [H]; 110.4
C-H: [c]1ccccc1OC1C=CCC=C1 + [H]; 111.7
C-H: [c]1cccc(OC2C=CCC=C2)c1 + [H]; 112.4
C-H: [c]1ccc(OC2C=CCC=C2)cc1 + [H]; 113.7

**C1=CC(c2ccccc2)C=CC1**

C-H: C1=C[C](c2ccccc2)C=CC1 + [H]; 70.3
C-H: [CH]1C=CC(c2ccccc2)C=C1 + [H]; 75.9
C-C: [CH]1C=CCC=C1 + [c]1ccccc1; 78.1
C-H: [C]1=CC(c2ccccc2)C=CC1 + [H]; 109.7
C-H: [C]1=CCC=CC1c1ccccc1 + [H]; 110.4
C-H: [c]1cccc(C2C=CCC=C2)c1 + [H]; 112.3
C-H: [c]1ccccc1C1C=CCC=C1 + [H]; 112.6
C-H: [c]1ccc(C2C=CCC=C2)cc1 + [H]; 112.8

**C=C(C)C1C=CC(C#N)C=C1**

C-H: C=C(C)C1C=C[C](C#N)C=C1 + [H]; 69.7
C-H: C=C(C)[C]1C=CC(C#N)C=C1 + [H]; 70.8
C-C: C=[C]C + N#CC1C=C[CH]C=C1; 75.1
C-H: [CH2]C(=C)C1C=CC(C#N)C=C1 + [H]; 88.9
C-C: C=C(C)C1C=C[CH]C=C1 + [C]#N; 94.0
C-C: C=[C]C1C=CC(C#N)C=C1 + [CH3]; 101.2
C-H: C=C(C)C1[C]=CC(C#N)C=C1 + [H]; 110.5
C-H: C=C(C)C1C=[C]C(C#N)C=C1 + [H]; 111.3
C-H: [CH]=C(C)C1C=CC(C#N)C=C1 + [H]; 112.1

**C=C(C)C1C=CCC=C1**

C-H: C=C(C)[C]1C=CCC=C1 + [H]; 69.8
C-C: C=[C]C + [CH]1C=CCC=C1; 73.9
C-H: C=C(C)C1C=C[CH]C=C1 + [H]; 75.9
C-H: [CH2]C(=C)C1C=CCC=C1 + [H]; 88.8
C-C: C=[C]C1C=CCC=C1 + [CH3]; 100.6
C-H: C=C(C)C1C=[C]CC=C1 + [H]; 109.6
C-H: C=C(C)C1[C]=CCC=C1 + [H]; 110.1
C-H: [CH]=C(C)C1C=CCC=C1 + [H]; 111.9